Calculated enthalpies of isomers of C4H4ClFO2 (isolated molecules, 298.15 K, from a machine-learned potential, ±0.18 kcal/mol)

isomer: enthalpy above the lowest of these (kcal/mol)
O=C1O[C@H](F)C[C@H]1Cl: 0.0
O=C1O[C@H](F)C[C@@H]1Cl: 1.0